**Calculated enthalpies of isomers (gas phase, 298.15 K)**

C13H13N5 (±0.8 kcal/mol):

| isomer | relative enthalpy (kcal/mol) |
| --- | --- |
| CN(c1ccn(C)n1)c1nccc2cnccc12 | 0.0 |
| c1cc2cc(CCCc3nn[nH]n3)ccc2cn1 | 1.3 |

C13H16 (±0.6 kcal/mol):

| isomer | relative enthalpy (kcal/mol) |
| --- | --- |
| C(=C\CC1CC1)/Cc1ccccc1 | 0.7 |
| C#CCC[C@@H](C)Cc1ccccc1 | 4.5 |
| C=CC[C@@H]1C[C@H]1Cc1ccccc1 | 0.0 |
| C#C[C@@H](C)CCCc1ccccc1 | 4.7 |

C8H12O5 (±0.6 kcal/mol):

| isomer | relative enthalpy (kcal/mol) |
| --- | --- |
| CC(=O)O[C@@H]1CCC[C@@H](C(=O)O)O1 | 9.4 |
| COC(=O)COC(=O)CCC(C)=O | 20.6 |
| CC(=O)OCC(=O)C[C@@H](O)[C@@H]1CO1 | 56.2 |
| COC/C=C/C(=O)OCOC(C)=O | 45.3 |
| CC(=O)CC[C@@H](CC(=O)O)C(=O)O | 0.0 |
| CC(=O)OC[C@@H](CC=O)OC(C)=O | 21.6 |
| C=C[C@@H](OC(=O)COC)C(=O)OC | 54.2 |
| O=C(O)CC(=O)CCC(=O)CCO | 18.9 |
| COCC(=O)CCC(=O)OC(C)=O | 33.8 |
| COCCC(=O)/C=C(\O)C(=O)OC | 47.3 |
| C=CCCOC(=O)OCC(=O)OC | 37.9 |
| O=C(O)COC(=O)OCC1CCC1 | 32.2 |

C15H27N5O3Si (±0.3 kcal/mol):

| isomer | relative enthalpy (kcal/mol) |
| --- | --- |
| C[C@@H](O[C@@H](Oc1ncncn1)C1CCN(C(N)=O)CC1)[Si](C)(C)C | 0.5 |
| C[C@@H](O[C@H](Oc1ncncn1)C1CCN(C(N)=O)CC1)[Si](C)(C)C | 0.0 |

C12H16BNO2S (±0.7 kcal/mol):

| isomer | relative enthalpy (kcal/mol) |
| --- | --- |
| CC(C)(C)n1ccc2cc(S)c(B(O)O)cc21 | 0.0 |
| COB(O)c1ccc(SC)c(C#N)c1C(C)C | 26.3 |

C13H22N2O6S2 (±0.3 kcal/mol):

| isomer | relative enthalpy (kcal/mol) |
| --- | --- |
| O=C(N[C@@H]1C[C@@H](O)O[C@H](S)O1)[C@H]1CCN[C@@]2(O)CSCC[C@@]12O | 9.3 |
| O=C(N[C@@H]1C[C@@H](O)O[C@@H](S)O1)[C@H]1CCN[C@@]2(O)CSCC[C@]12O | 0.0 |
| O=C(N[C@@H]1C[C@@H](O)O[C@@H](S)O1)[C@@H]1CCN[C@]2(O)CSCC[C@]12O | 10.8 |
| O=C(N[C@@H]1C[C@@H](O)O[C@H](S)O1)[C@@H]1CCN[C@]2(O)CSCC[C@@]12O | 2.2 |